# Bonds broken and formed (calculated, isolated molecules, 298.15 K, bond dissociation enthalpies in kJ/mol, ±2 kJ/mol)

CNC(=O)c1cccc(SC)c1 + hydrogen chloride (Cl) → CNCl + CSc1cccc(C=O)c1; broken N-C in CNC(=O)c1cccc(SC)c1 402.7, Cl-H in hydrogen chloride (Cl) 431.1; formed N-Cl in CNCl 248.8, C-H in CSc1cccc(C=O)c1 381.3; ΔH 833.8 - 630.1 = 203.7 kJ/mol

C=COC(=O)CCCO + water (O) → C=COC(=O)CC(O)CO + hydrogen ([H][H]); broken C-H in C=COC(=O)CCCO 416.0, O-H in water (O) 496.4; formed C-O in C=COC(=O)CC(O)CO 412.0, H-H in hydrogen ([H][H]) 435.4; ΔH 912.4 - 847.4 = 65.0 kJ/mol

COC(=O)C1CCCC(C(N)=O)O1 + ammonia (N) → NC(=O)C1CCCC(C(N)=O)O1 + methanol (CO); broken C-O in COC(=O)C1CCCC(C(N)=O)O1 418.0, N-H in ammonia (N) 448.6; formed C-N in NC(=O)C1CCCC(C(N)=O)O1 421.6, O-H in methanol (CO) 438.1; ΔH 866.6 - 859.7 = 6.9 kJ/mol